Distorted molecules, calculated positions (Å), relaxed positions (Å), forces (eV/Å, ±0.009) and work on the way back, half of force times distance (eV). Atoms in the order of the SMILES, hydrogens last

**C[C@@H](CN(C)C)OC(=O)Cc1ccco1**

32
positions, relaxed positions, forces, work
C -1.92 2.23 0.04 -1.92 2.23 0.04 0.03 -0.02 0.07 0.00
C -0.80 1.39 -0.53 -0.80 1.39 -0.53 -0.13 -0.05 -0.39 0.00
C 0.35 2.24 -1.03 0.35 2.24 -1.03 0.09 -0.03 0.02 0.00
N 1.47 1.46 -1.54 1.47 1.46 -1.54 -0.01 0.03 0.02 0.00
C 2.65 2.30 -1.65 2.65 2.30 -1.65 -0.01 0.01 0.01 0.00
C 1.16 0.86 -2.82 1.16 0.86 -2.82 -0.02 -0.02 -0.02 0.00
O -0.31 0.56 0.55 -0.31 0.56 0.55 -0.03 1.93 1.43 0.00
C -0.02 -0.67 0.37 -0.04 -0.72 0.26 -1.75 -3.80 -7.74 0.54
O -0.27 -1.26 -0.79 -0.27 -1.26 -0.79 1.12 2.19 4.72 0.00
C 0.57 -1.43 1.46 0.57 -1.43 1.46 0.56 -0.05 1.47 0.00
C -0.34 -2.48 1.98 -0.34 -2.48 1.98 -0.11 -0.08 -0.01 0.00
C -0.31 -3.83 1.95 -0.31 -3.83 1.95 0.03 0.06 0.00 0.00
C -1.50 -4.28 2.62 -1.50 -4.28 2.62 0.00 0.01 0.01 0.00
C -2.15 -3.15 3.00 -2.15 -3.15 3.00 0.01 -0.01 -0.01 0.00
O -1.46 -2.05 2.63 -1.46 -2.05 2.63 0.00 0.03 0.00 0.00
H -1.55 2.85 0.86 -1.55 2.85 0.86 -0.01 0.01 0.00 0.00
H -2.32 2.88 -0.74 -2.32 2.88 -0.74 0.04 -0.04 0.01 0.00
H -2.72 1.60 0.41 -2.72 1.60 0.41 -0.01 0.00 0.00 0.00
H -1.17 0.73 -1.31 -1.17 0.73 -1.31 0.06 -0.05 0.08 0.00
H 0.71 2.83 -0.19 0.71 2.83 -0.19 0.01 0.02 0.00 0.00
H -0.04 2.94 -1.79 -0.04 2.94 -1.79 -0.03 -0.03 0.04 0.00
H 2.50 3.13 -2.36 2.50 3.13 -2.36 0.00 0.00 0.00 0.00
H 2.90 2.72 -0.68 2.90 2.72 -0.68 0.00 0.01 0.00 0.00
H 3.49 1.70 -2.00 3.49 1.70 -2.00 0.00 0.00 -0.01 0.00
H 0.33 0.16 -2.73 0.33 0.16 -2.73 0.00 -0.02 0.03 0.00
H 0.90 1.62 -3.58 0.90 1.62 -3.58 0.01 0.01 0.01 0.00
H 2.03 0.30 -3.18 2.03 0.30 -3.18 0.00 0.00 0.01 0.00
H 0.80 -0.70 2.23 0.80 -0.70 2.23 0.19 -0.18 0.35 0.00
H 1.48 -1.90 1.12 1.48 -1.90 1.12 -0.05 0.08 -0.10 0.00
H 0.45 -4.44 1.49 0.45 -4.44 1.49 0.00 -0.01 -0.02 0.00
H -1.83 -5.29 2.78 -1.83 -5.29 2.78 0.01 0.02 0.00 0.00
H -3.07 -2.98 3.53 -3.07 -2.98 3.53 0.01 0.00 -0.01 0.00

Sum of the work: 0.54 eV. Energy above the relaxed shape: 0.57 eV

**CP(C)[C@@H](Nc1ccco1)C(=O)O**

25
positions, relaxed positions, forces, work
C -0.10 0.03 -3.08 -0.05 0.01 -3.10 2.83 -1.19 -0.24 0.09
P -0.36 -1.27 -1.82 -0.36 -1.27 -1.81 -0.20 0.12 0.42 0.00
C -2.16 -1.45 -1.98 -2.17 -1.46 -2.00 -0.22 -0.10 -0.54 0.01
C -0.33 -0.27 -0.21 -0.32 -0.26 -0.24 -0.14 -0.55 -0.71 0.01
N 1.04 -0.23 0.23 1.05 -0.23 0.26 1.35 -0.65 2.10 0.04
C 1.17 -0.02 1.66 1.17 0.00 1.63 0.07 0.43 -1.52 0.03
C 0.30 0.50 2.56 0.32 0.50 2.57 1.10 -0.30 0.62 0.01
C 1.10 0.57 3.79 1.09 0.56 3.78 -0.78 0.10 -0.57 0.01
C 2.33 0.12 3.52 2.32 0.09 3.48 -0.81 -0.01 -1.81 0.04
O 2.42 -0.22 2.16 2.39 -0.25 2.15 -0.72 -0.13 0.50 0.01
C -0.81 1.12 -0.49 -0.84 1.15 -0.47 -2.61 1.48 0.80 0.07
O -2.01 1.42 -0.54 -2.01 1.40 -0.54 1.55 -0.78 -0.20 0.01
O 0.10 2.08 -0.60 0.10 2.08 -0.65 -0.94 0.30 -0.48 0.01
H -0.77 0.83 -3.04 -0.76 0.83 -3.05 -0.98 1.23 0.03 -0.01
H 0.99 0.38 -3.01 0.96 0.40 -3.00 -1.50 -0.23 -0.04 0.02
H -0.15 -0.49 -4.05 -0.13 -0.48 -4.07 -0.17 0.20 0.14 0.00
H -2.69 -0.49 -1.92 -2.69 -0.51 -1.91 0.12 -0.20 0.07 0.00
H -2.32 -1.90 -2.97 -2.36 -1.90 -2.97 -0.12 0.10 0.14 0.00
H -2.56 -2.15 -1.25 -2.54 -2.14 -1.23 0.00 0.02 0.13 0.00
H -1.03 -0.76 0.49 -1.01 -0.75 0.46 0.29 0.24 -0.28 0.01
H 1.56 -1.07 -0.03 1.58 -1.04 -0.03 -0.40 0.52 0.01 0.00
H -0.71 0.82 2.38 -0.70 0.79 2.42 -0.06 -0.04 0.10 0.00
H 0.74 0.92 4.73 0.76 0.91 4.74 -0.07 0.08 0.39 0.00
H 3.21 -0.05 4.06 3.22 -0.06 4.05 0.94 -0.09 0.74 0.00
H 0.93 1.65 -0.47 0.96 1.65 -0.48 1.47 -0.56 0.21 0.02

Sum of the work: 0.38 eV. Energy above the relaxed shape: 0.37 eV

**FCC[C@@H](Cl)C(F)F**

14
positions, relaxed positions, forces, work
F -1.00 1.68 1.35 -1.09 1.73 1.44 -1.03 1.80 1.66 0.17
C -0.82 0.36 1.77 -0.77 0.41 1.73 4.77 2.38 -1.24 0.20
C -0.49 -0.12 0.41 -0.54 -0.34 0.44 -2.36 -8.38 2.20 1.01
C 0.56 0.46 -0.32 0.57 0.27 -0.40 1.28 2.16 -4.89 0.00
Cl 2.02 0.26 0.46 2.15 0.11 0.40 2.66 0.01 1.08 0.14
C 0.62 -0.30 -1.91 0.67 -0.38 -1.77 2.59 -3.14 10.89 0.95
F 0.88 -1.75 -1.56 0.77 -1.72 -1.66 -1.18 2.69 -1.36 0.17
F -0.48 -0.03 -2.31 -0.46 -0.11 -2.46 -6.10 0.31 -4.27 0.25
H -1.63 0.02 2.30 -1.60 -0.02 2.29 -1.92 -0.97 0.73 -0.01
H 0.14 0.37 2.42 0.13 0.42 2.35 -1.71 -0.09 -0.80 0.03
H -0.24 -1.49 0.66 -0.30 -1.38 0.67 -0.29 3.78 -0.97 0.21
H -1.37 -0.25 -0.17 -1.46 -0.33 -0.15 -0.70 0.38 -0.31 0.01
H 0.39 1.61 -0.55 0.40 1.33 -0.54 0.25 -2.34 0.41 0.33
H 1.47 -0.05 -2.34 1.52 -0.01 -2.34 3.75 1.43 -3.13 0.12

Sum of the work: 3.59 eV. Energy above the relaxed shape: 3.97 eV

**CC(=O)OCOCO**

16
positions, relaxed positions, forces, work
C 1.60 -1.48 0.95 1.83 -1.53 0.97 21.36 12.15 3.80 2.19
C 1.16 -0.45 0.25 1.07 -0.40 0.35 -8.77 -2.21 24.23 1.55
O 1.43 -0.21 -0.71 1.28 0.05 -0.76 5.13 8.75 -25.89 1.40
O 0.28 0.15 1.34 0.12 0.06 1.18 -0.76 2.79 -3.39 0.21
C -0.72 1.25 0.74 -0.66 1.20 0.74 2.49 -3.00 -1.53 0.15
O -1.74 0.46 0.21 -1.84 0.82 0.14 -1.39 2.62 1.04 0.50
C -1.79 0.07 -1.31 -1.72 0.27 -1.17 9.19 5.11 3.71 1.09
O -1.16 1.13 -1.99 -1.02 1.08 -2.05 2.51 -1.29 -0.76 0.23
H 2.19 -1.22 2.00 2.19 -1.24 1.95 -2.40 -0.32 -2.33 0.06
H 1.21 -2.18 1.01 1.15 -2.37 1.11 -12.10 -20.00 2.18 2.37
H 2.78 -1.87 0.44 2.65 -1.81 0.32 -3.42 0.87 0.72 0.21
H -1.01 1.79 1.61 -0.92 1.72 1.65 -0.38 0.28 0.26 -0.02
H -0.05 1.87 -0.01 -0.04 1.80 0.09 -1.71 -1.09 1.34 0.10
H -1.18 -0.62 -0.88 -1.25 -0.72 -1.09 1.21 -3.71 -1.93 0.35
H -2.70 0.10 -1.53 -2.74 0.17 -1.52 -7.44 -0.68 -1.80 0.12
H -0.11 1.05 -2.02 -0.09 0.89 -1.93 -3.53 -0.26 0.35 0.00

Sum of the work: 10.50 eV. Energy above the relaxed shape: 9.97 eV